Calculated positions (Å) and forces (eV/Å, ±0.009), distorted molecules. Atoms in the order of the SMILES, hydrogens last

# CC(=O)OC1=CCC[C@@H]1CCO

Energy above the relaxed shape: 0.30 eV

Positions:
C1 -0.65 -0.01 3.60
C2 -0.12 -0.60 2.37
O3 0.85 -1.29 2.21
O4 -0.94 -0.18 1.37
C5 -0.66 -0.54 0.06
C6 -0.19 -1.69 -0.42
C7 -0.06 -1.62 -1.92
C8 -0.76 -0.29 -2.28
C9 -0.91 0.52 -0.97
C10 0.05 1.71 -0.85
C11 1.53 1.35 -0.84
O12 1.98 0.89 0.42
H13 -1.65 -0.29 3.82
H14 0.00 -0.47 4.48
H15 -0.49 1.03 3.66
H16 0.10 -2.54 0.17
H17 0.99 -1.62 -2.21
H18 -0.53 -2.47 -2.41
H19 -1.74 -0.50 -2.70
H20 -0.20 0.28 -3.04
H21 -1.93 0.90 -0.87
H22 -0.15 2.38 -1.69
H23 -0.17 2.26 0.07
H24 2.11 2.24 -1.05
H25 1.75 0.62 -1.62
H26 1.72 -0.03 0.54

Forces:
C1 3.00 -2.00 3.64
C2 -0.22 0.08 -1.06
O3 -0.11 0.10 0.27
O4 0.02 -0.15 -0.62
C5 -0.01 -0.01 -0.01
C6 -0.03 0.04 0.02
C7 0.02 0.00 -0.02
C8 -0.02 0.01 -0.01
C9 0.00 -0.02 -0.03
C10 0.01 0.02 0.01
C11 -0.01 0.01 0.00
O12 0.01 0.01 0.01
H13 -1.21 -0.11 -0.17
H14 -1.37 0.96 -1.75
H15 -0.08 1.11 -0.29
H16 0.01 -0.01 0.00
H17 -0.01 0.00 0.00
H18 -0.01 0.00 0.00
H19 0.01 0.00 0.00
H20 0.00 -0.01 0.01
H21 0.00 0.00 0.00
H22 0.00 0.00 0.00
H23 0.00 0.00 -0.01
H24 0.00 -0.01 0.00
H25 0.00 0.00 0.00
H26 0.00 -0.01 -0.01

Bond to hydrogen, length, relaxed length, force on H away from its neighbour:
C1–H13 1.06 1.10 1.13
C1–H14 1.19 1.08 -2.42
C1–H15 1.05 1.08 1.07
C6–H16 1.07 1.07 0.01
C7–H17 1.09 1.09 -0.01
C7–H18 1.09 1.09 0.00
C8–H19 1.09 1.09 -0.01
C8–H20 1.10 1.10 -0.01
C9–H21 1.09 1.09 0.00
C10–H22 1.09 1.09 0.00
C10–H23 1.09 1.09 -0.01
C11–H24 1.08 1.08 -0.01
C11–H25 1.09 1.09 0.00
O12–H26 0.96 0.96 0.01

# O=[N+]([O-])c1ccc(/C=C\[C@@H](O)B(O)O)cc1

Energy above the relaxed shape: 0.64 eV

Positions:
O1 -0.12 -3.22 4.27
N2 0.36 -3.13 3.14
O3 0.91 -4.12 2.59
C4 0.28 -1.89 2.41
C5 0.73 -1.81 1.11
C6 0.68 -0.60 0.39
C7 0.07 0.54 1.03
C8 -0.04 1.79 0.34
C9 -0.34 2.00 -0.93
C10 -0.74 1.01 -2.01
O11 -1.88 1.42 -2.71
B12 0.43 0.74 -3.09
O13 0.16 1.16 -4.38
O14 1.63 0.25 -2.72
C15 -0.39 0.42 2.34
C16 -0.33 -0.80 3.07
H17 1.21 -2.67 0.67
H18 1.08 -0.52 -0.57
H19 0.09 2.66 0.99
H20 -0.42 3.05 -1.32
H21 -0.92 0.02 -1.50
H22 -2.60 1.61 -2.10
H23 -0.70 1.44 -4.42
H24 2.19 0.14 -3.44
H25 -0.81 1.30 2.85
H26 -0.66 -0.89 4.03

Forces:
O1 0.01 0.64 -0.25
N2 0.74 -2.64 -0.30
O3 -0.63 1.73 0.38
C4 -1.04 1.05 1.06
C5 0.85 0.66 -1.40
C6 -1.78 0.17 3.43
C7 0.98 -2.63 -0.72
C8 -0.02 1.31 0.54
C9 -0.61 1.29 -1.93
C10 1.40 -1.89 1.40
O11 -0.44 0.44 -0.67
B12 -1.44 1.54 -0.73
O13 3.43 -1.65 1.01
O14 -1.17 -0.07 1.72
C15 -0.35 -0.37 1.43
C16 1.50 0.64 -3.82
H17 -0.09 -0.13 0.06
H18 0.65 0.06 -1.37
H19 0.01 0.04 -0.22
H20 0.17 -1.02 0.64
H21 -0.02 0.72 -0.37
H22 -0.10 0.01 0.17
H23 -2.95 1.02 -0.22
H24 1.54 -0.26 -1.76
H25 0.20 -0.47 -0.37
H26 -0.83 -0.17 2.26

Bond to hydrogen, length, relaxed length, force on H away from its neighbour:
C5–H17 1.08 1.08 0.04
C6–H18 1.04 1.08 1.51
C8–H19 1.09 1.08 -0.10
C9–H20 1.12 1.09 -1.19
C10–H21 1.13 1.10 -0.80
O11–H22 0.96 0.96 0.18
O13–H23 0.91 0.96 3.13
O14–H24 0.92 0.96 2.35
C15–H25 1.10 1.08 -0.62
C16–H26 1.02 1.08 2.41

# C[Si](C)(C)/C=C/[C@@H]1C[C@@H]1C=O

Energy above the relaxed shape: 8.45 eV

Positions:
C1 1.57 -1.81 -2.21
Si2 0.64 -1.47 -0.47
C3 1.99 -2.02 0.72
C4 -0.99 -2.61 -0.43
C5 0.25 0.29 -0.42
C6 -0.90 0.81 -0.46
C7 -1.35 2.21 -0.25
C8 -0.41 3.16 0.40
C9 -1.60 2.56 1.32
C10 -1.38 1.89 2.42
O11 -1.96 2.06 3.47
H12 2.45 -1.23 -2.33
H13 1.07 -1.44 -3.09
H14 1.82 -2.89 -2.52
H15 2.13 -3.21 0.43
H16 3.05 -1.62 0.85
H17 1.40 -1.96 1.75
H18 -1.33 -2.13 -1.32
H19 -0.62 -3.64 -0.69
H20 -1.30 -2.28 0.18
H21 1.16 1.05 -0.36
H22 -1.86 -0.10 -0.16
H23 -2.13 2.61 -0.76
H24 -0.20 4.12 0.00
H25 0.50 2.83 0.68
H26 -2.18 3.51 1.37
H27 -0.42 1.25 2.31

Forces:
C1 -1.01 -1.16 0.01
Si2 2.08 -2.69 -2.51
C3 -0.57 -2.46 1.85
C4 16.37 -10.98 -25.25
C5 6.28 1.04 0.22
C6 -7.86 -1.33 1.80
C7 2.73 -0.93 3.78
C8 -2.24 -1.29 -0.58
C9 -1.35 7.74 -8.48
C10 3.64 -3.86 4.78
O11 -0.15 -0.35 0.28
H12 1.30 0.36 0.64
H13 -1.12 0.14 -0.35
H14 -0.31 1.30 1.02
H15 -0.41 2.86 0.93
H16 -1.63 -0.07 -0.45
H17 1.61 -0.41 -1.65
H18 -0.99 -0.03 -1.01
H19 -1.02 1.10 1.13
H20 -13.80 10.96 25.44
H21 -1.67 -1.65 -0.38
H22 2.37 2.93 -1.50
H23 -2.04 0.86 -1.81
H24 -1.26 1.34 0.25
H25 3.03 -1.97 0.84
H26 -0.69 -1.52 0.28
H27 -1.29 0.07 0.71

Bond to hydrogen, length, relaxed length, force on H away from its neighbour:
C1–H12 1.06 1.09 1.20
C1–H13 1.08 1.08 0.85
C1–H14 1.15 1.10 -1.56
C3–H15 1.23 1.08 -3.03
C3–H16 1.14 1.09 -1.59
C3–H17 1.19 1.09 -2.25
C4–H18 1.07 1.09 1.14
C4–H19 1.12 1.10 -1.60
C4–H20 0.76 1.09 30.82
C5–H21 1.19 1.08 -2.36
C6–H22 1.36 1.09 -3.97
C7–H23 1.01 1.09 2.82
C8–H24 1.06 1.08 0.87
C8–H25 1.01 1.08 3.61
C9–H26 1.11 1.08 -0.92
C10–H27 1.16 1.11 -1.17